Bond lengths and angles (calculated, isolated molecules, atoms numbered as in the SMILES, hydrogens last)

F[C@H](COc1ccccc1)c1ccco1:

{"bond": "F1-C2", "length_angstrom": 1.395}
{"bond": "C2-C3", "length_angstrom": 1.515}
{"bond": "C3-O4", "length_angstrom": 1.411}
{"bond": "O4-C5", "length_angstrom": 1.363}
{"bond": "C5:C6", "length_angstrom": 1.395}
{"bond": "C6:C7", "length_angstrom": 1.384}
{"bond": "C7:C8", "length_angstrom": 1.394}
{"bond": "C8:C9", "length_angstrom": 1.386}
{"bond": "C9:C10", "length_angstrom": 1.395}
{"bond": "C2-C11", "length_angstrom": 1.478}
{"bond": "C11:C12", "length_angstrom": 1.356}
{"bond": "C12:C13", "length_angstrom": 1.430}
{"bond": "C13:C14", "length_angstrom": 1.355}
{"bond": "C14:O15", "length_angstrom": 1.357}
{"bond": "C10:C5", "length_angstrom": 1.391}
{"bond": "O15:C11", "length_angstrom": 1.362}

{"angle": "F1-C2-C3", "value_degrees": 106.2}
{"angle": "F1-C2-C11", "value_degrees": 110.4}
{"angle": "C3-C2-C11", "value_degrees": 113.4}
{"angle": "C2-C3-O4", "value_degrees": 106.2}
{"angle": "C3-O4-C5", "value_degrees": 117.2}
{"angle": "O4-C5-C6", "value_degrees": 115.6}
{"angle": "O4-C5-C10", "value_degrees": 124.1}
{"angle": "C6-C5-C10", "value_degrees": 120.3}
{"angle": "C5-C6-C7", "value_degrees": 119.8}
{"angle": "C6-C7-C8", "value_degrees": 120.5}
{"angle": "C7-C8-C9", "value_degrees": 119.3}
{"angle": "C8-C9-C10", "value_degrees": 120.9}
{"angle": "C9-C10-C5", "value_degrees": 119.2}
{"angle": "C2-C11-C12", "value_degrees": 132.6}

CNc1cc(C(N)=O)cc2ncsc12:

{"bond": "C1-N2", "length_angstrom": 1.448}
{"bond": "N2-C3", "length_angstrom": 1.382}
{"bond": "C3:C4", "length_angstrom": 1.389}
{"bond": "C4:C5", "length_angstrom": 1.406}
{"bond": "C5-C6", "length_angstrom": 1.497}
{"bond": "C6-N7", "length_angstrom": 1.365}
{"bond": "C6=O8", "length_angstrom": 1.217}
{"bond": "C5:C9", "length_angstrom": 1.384}
{"bond": "C9:C10", "length_angstrom": 1.399}
{"bond": "C10:N11", "length_angstrom": 1.386}
{"bond": "N11:C12", "length_angstrom": 1.291}
{"bond": "C12:S13", "length_angstrom": 1.740}
{"bond": "S13:C14", "length_angstrom": 1.726}
{"bond": "C14:C3", "length_angstrom": 1.407}
{"bond": "C14:C10", "length_angstrom": 1.400}

{"angle": "C1-N2-C3", "value_degrees": 119.5}
{"angle": "N2-C3-C4", "value_degrees": 123.3}
{"angle": "N2-C3-C14", "value_degrees": 120.1}
{"angle": "C4-C3-C14", "value_degrees": 116.6}
{"angle": "C3-C4-C5", "value_degrees": 121.5}
{"angle": "C4-C5-C6", "value_degrees": 116.1}
{"angle": "C4-C5-C9", "value_degrees": 121.6}
{"angle": "C6-C5-C9", "value_degrees": 122.4}
{"angle": "C5-C6-N7", "value_degrees": 116.2}
{"angle": "C5-C6-O8", "value_degrees": 121.9}
{"angle": "N7-C6-O8", "value_degrees": 121.9}
{"angle": "C5-C9-C10", "value_degrees": 117.8}
{"angle": "C9-C10-N11", "value_degrees": 124.7}
{"angle": "C9-C10-C14", "value_degrees": 120.4}